Calculated positions (Å), relaxed molecules. Atoms in no particular order

26
C8H15O2P
C 1.055 2.636 0.937
C -1.752 0.778 -1.705
H -1.307 -3.296 0.632
O -0.844 -2.132 -2.169
H 2.656 0.832 2.618
C 0.222 0.204 -0.203
H 0.738 -1.748 0.580
C 1.949 0.249 2.030
H 0.217 0.378 -2.374
H -2.084 -1.713 0.644
C -0.723 -2.014 -0.967
H -2.600 -2.936 -0.542
H 0.997 0.208 2.563
C -1.753 -2.528 0.000
H -0.006 1.904 -1.558
O -2.544 0.468 -0.847
H 2.352 -0.758 1.934
P 1.776 1.038 0.379
H 0.167 2.488 1.554
H 1.315 -1.444 -1.071
H 0.796 3.261 0.084
H -2.105 1.071 -2.709
H -0.549 0.350 0.561
C 0.481 -1.303 -0.383
H 1.805 3.171 1.518
C -0.260 0.840 -1.506

Bonds of each atom but hydrogen, with their lengths:
C1: P18 1.840, H19 1.091, H21 1.089, H25 1.089
C2: O16 1.208, H22 1.104, C26 1.506
O4: C11 1.214
C6: P18 1.857, H23 1.095, C24 1.540, C26 1.528
C8: H5 1.089, H13 1.092, H17 1.089, P18 1.838
C11: O4 1.214, C14 1.503, C24 1.515
C14: H3 1.090, H10 1.090, C11 1.503, H12 1.085
O16: C2 1.208
P18: C1 1.840, C6 1.857, C8 1.838
C24: C6 1.540, H7 1.092, C11 1.515, H20 1.090
C26: C2 1.506, C6 1.528, H9 1.093, H15 1.095

Double bonds: C2=O16, O4=C11

C6 [C@H]: H23, C26, P18 anticlockwise seen from C24

SMILES: CC(=O)C[C@H](CC=O)P(C)C

Atoms in the order of the SMILES: C14, C11, O4, C24, C6, C26, C2, O16, P18, C1, C8

---

30
C12H17N
H -0.421 -0.317 2.355
H -2.467 -2.665 -1.314
C -1.006 -0.061 0.329
H -3.585 -1.767 -3.256
C -2.448 0.711 -1.466
H 1.889 0.745 3.213
H 1.735 0.883 -0.543
C -0.047 0.177 1.455
C -1.574 0.970 -0.414
H 4.025 0.345 0.393
H 1.438 -0.824 -0.771
C -1.350 -1.371 -0.020
H 1.730 -1.188 1.695
H 0.468 2.250 0.958
H -0.929 -2.196 0.541
C -2.776 -0.597 -1.810
C 1.455 -0.215 1.282
C 1.971 -0.106 -0.141
C -2.215 -1.640 -1.069
C 0.416 1.600 1.830
H -0.127 2.114 2.621
H 3.710 -1.365 0.120
C 1.805 1.011 2.160
C 3.470 -0.359 -0.227
H -1.341 1.998 -0.173
H -3.755 -0.140 -3.526
H -2.882 1.534 -2.020
H 3.832 -0.262 -1.249
N -3.700 -0.863 -2.828
H 2.678 1.594 1.871

Bonds of each atom but hydrogen, with their lengths:
C3: C8 1.498, C9 1.392, C12 1.399
C5: C9 1.392, C16 1.392, H27 1.083
C8: H1 1.093, C3 1.498, C17 1.562, C20 1.543
C9: C3 1.392, C5 1.392, H25 1.081
C12: C3 1.399, H15 1.083, C19 1.386
C16: C5 1.392, C19 1.397, N29 1.400
C17: C8 1.562, H13 1.092, C18 1.518, C23 1.548
C18: H7 1.093, H11 1.094, C17 1.518, C24 1.523
C19: H2 1.084, C12 1.386, C16 1.397
C20: C8 1.543, H14 1.089, H21 1.088, C23 1.544
C23: H6 1.089, C17 1.548, C20 1.544, H30 1.089
C24: H10 1.090, C18 1.523, H22 1.091, H28 1.089
N29: H4 1.007, C16 1.400, H26 1.006

Aromatic bonds: C3:C9, C3:C12, C5:C9, C5:C16, C12:C19, C16:C19

SMILES: CC[C@H]1CC[C@H]1c1ccc(N)cc1

Atoms in the order of the SMILES: C24, C18, C17, C23, C20, C8, C3, C12, C19, C16, N29, C5, C9

---

23
C6H9N3O4S
C -0.557 -0.379 -1.809
C -1.481 -0.009 -0.644
H 1.785 1.697 1.697
N 0.388 -3.632 -0.788
C 0.386 -1.530 -1.476
O 0.555 -0.820 1.446
O 1.585 -1.467 -1.511
C 0.924 1.591 2.352
H 1.235 1.205 3.319
H 1.438 0.840 -0.466
O -1.351 0.351 2.521
H -1.248 1.946 0.320
H -1.113 -0.658 -2.703
C 0.534 1.337 -0.826
N -0.357 -2.695 -1.150
H -2.393 0.438 -1.031
H 0.724 2.397 -0.966
H -1.749 -0.862 -0.025
H 0.393 2.532 2.474
C -0.660 1.057 0.108
O 0.163 0.795 -2.086
S -0.183 0.387 1.689
N 0.985 -4.519 -0.446

Bonds of each atom but hydrogen, with their lengths:
C1: C2 1.532, C5 1.525, H13 1.089, O21 1.405
C2: C1 1.532, H16 1.087, H18 1.087, C20 1.541
N4: N15 1.251, N23 1.123
C5: C1 1.525, O7 1.201, N15 1.420
O6: S22 1.435
O7: C5 1.201
C8: H3 1.087, H9 1.087, H19 1.087, S22 1.765
O11: S22 1.434
C14: H10 1.093, H17 1.086, C20 1.542, O21 1.421
N15: N4 1.251, C5 1.420
C20: C2 1.541, H12 1.087, C14 1.542, S22 1.782
O21: C1 1.405, C14 1.421
S22: O6 1.435, C8 1.765, O11 1.434, C20 1.782
N23: N4 1.123

Double bonds: N4=N15, N4=N23, C5=O7, O6=S22, O11=S22

C1 [C@@H]: H13, C5, C2 clockwise seen from O21

SMILES: CS(=O)(=O)[C@H]1CO[C@@H](C(=O)N=[N+]=[N-])C1

Atoms in the order of the SMILES: C8, S22, O6, O11, C20, C14, O21, C1, C5, O7, N15, N4, N23, C2

---

31
C11H15F3O2
H -4.175 2.103 1.261
H 2.367 -2.317 -2.201
H 1.170 1.306 2.690
C -1.228 0.545 0.286
C -2.663 0.780 0.635
H 2.580 2.761 1.403
C -3.144 1.974 0.968
C -0.551 -0.363 1.300
C -1.135 0.615 -2.089
H -2.516 2.855 0.951
H 0.638 -2.120 -2.443
C 1.198 -2.256 -0.402
H -0.694 1.494 0.203
H 1.274 -3.711 -1.966
H 1.280 -1.083 2.051
C 1.598 -0.845 -0.029
H 2.689 -0.851 0.064
F -2.238 1.352 -2.233
F -0.101 1.471 -2.113
C 1.498 0.985 1.705
C 2.275 1.806 0.999
H 1.373 -0.178 -0.860
H -0.923 -1.378 1.163
C 1.389 -2.638 -1.844
C 0.988 -0.363 1.281
H 2.633 1.556 0.010
O 0.765 -3.038 0.419
F -1.027 -0.179 -3.146
O -1.140 -0.151 -0.996
H -3.297 -0.099 0.643
H -0.875 -0.033 2.289

Bonds of each atom but hydrogen, with their lengths:
C4: C5 1.495, C8 1.520, H13 1.092, O29 1.461
C5: C4 1.495, C7 1.330, H30 1.084
C7: H1 1.080, C5 1.330, H10 1.082
C8: C4 1.520, H23 1.090, C25 1.539, H31 1.092
C9: F18 1.334, F19 1.343, F28 1.326, O29 1.335
C12: C16 1.513, C24 1.504, O27 1.214
C16: C12 1.513, H17 1.095, H22 1.089, C25 1.523
F18: C9 1.334
F19: C9 1.343
C20: H3 1.087, C21 1.333, C25 1.502
C21: H6 1.081, C20 1.333, H26 1.081
C24: H2 1.089, H11 1.091, C12 1.504, H14 1.086
C25: C8 1.539, H15 1.094, C16 1.523, C20 1.502
O27: C12 1.214
F28: C9 1.326
O29: C4 1.461, C9 1.335

Double bonds: C5=C7, C12=O27, C20=C21

C25 [C@H]: H15, C16, C8 anticlockwise seen from C20
C4 [C@H]: H13, C5, O29 anticlockwise seen from C8

SMILES: C=C[C@H](CC(C)=O)C[C@H](C=C)OC(F)(F)F

Atoms in the order of the SMILES: C21, C20, C25, C16, C12, C24, O27, C8, C4, C5, C7, O29, C9, F28, F18, F19

---

18
C4H8BNO3S
O -1.205 0.847 2.836
O 1.403 -1.933 0.341
C -0.091 0.609 0.137
H 0.578 -2.849 -2.148
H 0.214 -0.132 0.861
H -1.605 0.967 3.698
H 2.049 -2.441 -3.093
C 1.660 -2.745 -2.125
H -2.813 2.842 2.955
S 2.068 -1.499 -0.901
H 2.126 -3.667 -1.788
H -1.228 2.304 -0.318
C 0.447 0.541 -1.220
B -1.572 1.745 1.878
C -0.953 1.593 0.456
N 1.281 -0.277 -1.749
O -2.447 2.775 2.072
H 0.086 1.320 -1.892

Bonds of each atom but hydrogen, with their lengths:
O1: H6 0.958, B14 1.363
O2: S10 1.474
C3: H5 1.080, C13 1.461, C15 1.346
C8: H4 1.087, H7 1.087, S10 1.794, H11 1.087
S10: O2 1.474, C8 1.794, N16 1.683
C13: C3 1.461, N16 1.282, H18 1.090
B14: O1 1.363, C15 1.558, O17 1.365
C15: C3 1.346, H12 1.086, B14 1.558
N16: S10 1.683, C13 1.282
O17: H9 0.958, B14 1.365

Double bonds: O2=S10, C3=C15, C13=N16

N16=C13 Z: S10 and C3 on the same side
C3=C15 E: C13 and B14 on opposite sides

SMILES: C[S@](=O)/N=C\C=C\B(O)O

Atoms in the order of the SMILES: C8, S10, O2, N16, C13, C3, C15, B14, O1, O17

---

15
C3H9NO2
H 0.308 -0.922 2.398
C 0.897 -0.332 0.449
C -0.422 -0.229 -2.534
H 1.877 0.047 0.741
H -0.768 1.192 2.870
H -1.036 -0.632 1.290
H 0.380 -0.956 -2.661
N -0.089 1.107 2.127
H 0.990 -1.354 0.074
H -1.347 -0.614 -2.959
H -0.155 0.709 -3.018
O -0.709 -0.022 -1.166
H -0.385 1.731 1.386
O 0.519 0.533 -0.613
C -0.061 -0.258 1.614

Bonds of each atom but hydrogen, with their lengths:
C2: H4 1.091, H9 1.093, O14 1.421, C15 1.510
C3: H7 1.090, H10 1.088, H11 1.089, O12 1.413
N8: H5 1.010, H13 1.013, C15 1.458
O12: C3 1.413, O14 1.457
O14: C2 1.421, O12 1.457
C15: H1 1.092, C2 1.510, H6 1.093, N8 1.458

SMILES: COOCCN

Atoms in the order of the SMILES: C3, O12, O14, C2, C15, N8